# Calculated bond dissociation enthalpy by substituent (gas phase, 298.15 K, ±2 kJ/mol)

substituent: molecule | product | bond dissociation enthalpy (kJ/mol)
phenyl: N#CN1CCN(c2ccccc2)CC1 | N#CN1C[CH]N(c2ccccc2)CC1 + [H] | 384
isopropyl: CC(C)N1CCN(C#N)CC1 | CC(C)N1[CH]CN(C#N)CC1 + [H] | 385
tert-butyl: CC(C)(C)N1CCN(C#N)CC1 | CC(C)(C)N1[CH]CN(C#N)CC1 + [H] | 386
H: N#CN1CCNCC1 | N#CN1C[CH]NCC1 + [H] | 389
ethyl: CCN1CCN(C#N)CC1 | CCN1[CH]CN(C#N)CC1 + [H] | 389
carbamoyl: N#CN1CCN(C(N)=O)CC1 | N#CN1C[CH]N(C(N)=O)CC1 + [H] | 390
vinyl: C=CN1CCN(C#N)CC1 | C=CN1[CH]CN(C#N)CC1 + [H] | 390
aminomethyl: N#CN1CCN(CN)CC1 | N#CN1C[CH]N(CN)CC1 + [H] | 390
dimethylamino: CN(C)N1CCN(C#N)CC1 | CN(C)N1[CH]CN(C#N)CC1 + [H] | 390
methyl: CN1CCN(C#N)CC1 | CN1[CH]CN(C#N)CC1 + [H] | 391
benzyl: N#CN1CCN(Cc2ccccc2)CC1 | N#CN1C[CH]N(Cc2ccccc2)CC1 + [H] | 391
acetyl: CC(=O)N1CCN(C#N)CC1 | CC(=O)N1[CH]CN(C#N)CC1 + [H] | 391
hydroxymethyl: N#CN1CCN(CO)CC1 | N#CN1C[CH]N(CO)CC1 + [H] | 392
cyclopropyl: N#CN1CCN(C2CC2)CC1 | N#CN1C[CH]N(C2CC2)CC1 + [H] | 392
methylthio: CSN1CCN(C#N)CC1 | CSN1[CH]CN(C#N)CC1 + [H] | 392
amino: N#CN1CCN(N)CC1 | N#CN1C[CH]N(N)CC1 + [H] | 394
methoxycarbonyl: COC(=O)N1CCN(C#N)CC1 | COC(=O)N1[CH]CN(C#N)CC1 + [H] | 396
formyl: N#CN1CCN(C=O)CC1 | N#CN1C[CH]N(C=O)CC1 + [H] | 396
ethynyl: C#CN1CCN(C#N)CC1 | C#CN1[CH]CN(C#N)CC1 + [H] | 397
carboxy: N#CN1CCN(C(=O)O)CC1 | N#CN1C[CH]N(C(=O)O)CC1 + [H] | 397
mercapto: N#CN1CCN(S)CC1 | N#CN1C[CH]N(S)CC1 + [H] | 398
nitro: N#CN1CCN([N+](=O)[O-])CC1 | N#CN1C[CH]N([N+](=O)[O-])CC1 + [H] | 398
acetamido: CC(=O)NN1CCN(C#N)CC1 | CC(=O)NN1[CH]CN(C#N)CC1 + [H] | 398
methylsulfonyl: CS(=O)(=O)N1CCN(C#N)CC1 | CS(=O)(=O)N1[CH]CN(C#N)CC1 + [H] | 400
cyano: N#CN1CCN(C#N)CC1 | N#CN1[CH]CN(C#N)CC1 + [H] | 402
methoxy: CON1CCN(C#N)CC1 | CON1[CH]CN(C#N)CC1 + [H] | 404
trifluoromethyl: N#CN1CCN(C(F)(F)F)CC1 | N#CN1C[CH]N(C(F)(F)F)CC1 + [H] | 404
hydroxy: N#CN1CCN(O)CC1 | N#CN1C[CH]N(O)CC1 + [H] | 404
acetoxy: CC(=O)ON1CCN(C#N)CC1 | CC(=O)ON1[CH]CN(C#N)CC1 + [H] | 408
fluoro: N#CN1CCN(F)CC1 | N#CN1C[CH]N(F)CC1 + [H] | 408

tert-butyl: CC(C)(C)Cc1cccc(O[N+](=O)[O-])c1 | CC(C)(C)Cc1cc[c]c(O[N+](=O)[O-])c1 + [H] | 482
methyl: CCc1cccc(O[N+](=O)[O-])c1 | CCc1cc[c]c(O[N+](=O)[O-])c1 + [H] | 482
H: Cc1cccc(O[N+](=O)[O-])c1 | Cc1cc[c]c(O[N+](=O)[O-])c1 + [H] | 482
methoxycarbonyl: COC(=O)Cc1cccc(O[N+](=O)[O-])c1 | COC(=O)Cc1cc[c]c(O[N+](=O)[O-])c1 + [H] | 482
chloro: O=[N+]([O-])Oc1cccc(CCl)c1 | O=[N+]([O-])Oc1[c]ccc(CCl)c1 + [H] | 482
nitro: O=[N+]([O-])Cc1cccc(O[N+](=O)[O-])c1 | O=[N+]([O-])Cc1cc[c]c(O[N+](=O)[O-])c1 + [H] | 483
mercapto: O=[N+]([O-])Oc1cccc(CS)c1 | O=[N+]([O-])Oc1[c]ccc(CS)c1 + [H] | 483
fluoro: O=[N+]([O-])Oc1cccc(CF)c1 | O=[N+]([O-])Oc1[c]ccc(CF)c1 + [H] | 483

aminomethyl: NCc1ccc2ccc(O)nc2c1 | NCc1ccc2c[c]c(O)nc2c1 + [H] | 480
tert-butyl: CC(C)(C)c1ccc2ccc(O)nc2c1 | CC(C)(C)c1ccc2c[c]c(O)nc2c1 + [H] | 480
H: Oc1ccc2ccccc2n1 | Oc1[c]cc2ccccc2n1 + [H] | 480
phenyl: Oc1ccc2ccc(-c3ccccc3)cc2n1 | Oc1[c]cc2ccc(-c3ccccc3)cc2n1 + [H] | 480
isopropyl: CC(C)c1ccc2ccc(O)nc2c1 | CC(C)c1ccc2c[c]c(O)nc2c1 + [H] | 480
methoxycarbonyl: COC(=O)c1ccc2ccc(O)nc2c1 | COC(=O)c1ccc2c[c]c(O)nc2c1 + [H] | 480
benzyl: Oc1ccc2ccc(Cc3ccccc3)cc2n1 | Oc1[c]cc2ccc(Cc3ccccc3)cc2n1 + [H] | 480
ethyl: CCc1ccc2ccc(O)nc2c1 | CCc1ccc2c[c]c(O)nc2c1 + [H] | 480
cyclopropyl: Oc1ccc2ccc(C3CC3)cc2n1 | Oc1[c]cc2ccc(C3CC3)cc2n1 + [H] | 480
methyl: Cc1ccc2ccc(O)nc2c1 | Cc1ccc2c[c]c(O)nc2c1 + [H] | 480
vinyl: C=Cc1ccc2ccc(O)nc2c1 | C=Cc1ccc2c[c]c(O)nc2c1 + [H] | 480
carboxy: O=C(O)c1ccc2ccc(O)nc2c1 | O=C(O)c1ccc2c[c]c(O)nc2c1 + [H] | 480
hydroxymethyl: OCc1ccc2ccc(O)nc2c1 | OCc1ccc2c[c]c(O)nc2c1 + [H] | 480
acetyl: CC(=O)c1ccc2ccc(O)nc2c1 | CC(=O)c1ccc2c[c]c(O)nc2c1 + [H] | 480
ethynyl: C#Cc1ccc2ccc(O)nc2c1 | C#Cc1ccc2c[c]c(O)nc2c1 + [H] | 481
carbamoyl: NC(=O)c1ccc2ccc(O)nc2c1 | NC(=O)c1ccc2c[c]c(O)nc2c1 + [H] | 481
formyl: O=Cc1ccc2ccc(O)nc2c1 | O=Cc1ccc2c[c]c(O)nc2c1 + [H] | 481
acetoxy: CC(=O)Oc1ccc2ccc(O)nc2c1 | CC(=O)Oc1ccc2c[c]c(O)nc2c1 + [H] | 481
methylsulfonyl: CS(=O)(=O)c1ccc2ccc(O)nc2c1 | CS(=O)(=O)c1ccc2c[c]c(O)nc2c1 + [H] | 481
dimethylamino: CN(C)c1ccc2ccc(O)nc2c1 | CN(C)c1ccc2c[c]c(O)nc2c1 + [H] | 481
methylthio: CSc1ccc2ccc(O)nc2c1 | CSc1ccc2c[c]c(O)nc2c1 + [H] | 481
acetamido: CC(=O)Nc1ccc2ccc(O)nc2c1 | CC(=O)Nc1ccc2c[c]c(O)nc2c1 + [H] | 481
trifluoromethyl: Oc1ccc2ccc(C(F)(F)F)cc2n1 | Oc1[c]cc2ccc(C(F)(F)F)cc2n1 + [H] | 481
mercapto: Oc1ccc2ccc(S)cc2n1 | Oc1[c]cc2ccc(S)cc2n1 + [H] | 481
chloro: Oc1ccc2ccc(Cl)cc2n1 | Oc1[c]cc2ccc(Cl)cc2n1 + [H] | 481
bromo: Oc1ccc2ccc(Br)cc2n1 | Oc1[c]cc2ccc(Br)cc2n1 + [H] | 481
amino: Nc1ccc2ccc(O)nc2c1 | Nc1ccc2c[c]c(O)nc2c1 + [H] | 481
methoxy: COc1ccc2ccc(O)nc2c1 | COc1ccc2c[c]c(O)nc2c1 + [H] | 481
cyano: N#Cc1ccc2ccc(O)nc2c1 | N#Cc1ccc2c[c]c(O)nc2c1 + [H] | 481
fluoro: Oc1ccc2ccc(F)cc2n1 | Oc1[c]cc2ccc(F)cc2n1 + [H] | 481
nitro: O=[N+]([O-])c1ccc2ccc(O)nc2c1 | O=[N+]([O-])c1ccc2c[c]c(O)nc2c1 + [H] | 481
hydroxy: Oc1ccc2ccc(O)nc2c1 | Oc1ccc2c[c]c(O)nc2c1 + [H] | 481